Conformers (calculated, gas phase, atoms numbered as in the SMILES, hydrogens last, machine-learned potential, ±0.004 eV)

**CCO[C@@H]1CCNCN1**

| conformer | shape | relative energy (eV) |
| --- | --- | --- |
| 1 | C1-C2-O3-C4 -178°; C2-O3-C4-C5 -167°; O3 on C4 equatorial | 0.000 |
| 2 | C1-C2-O3-C4 -180°; C2-O3-C4-C5 -171°; O3 on C4 axial | 0.026 |
| 3 | C1-C2-O3-C4 85°; C2-O3-C4-C5 -170°; O3 on C4 axial | 0.071 |
| 4 | C1-C2-O3-C4 167°; C2-O3-C4-C5 56°; O3 on C4 equatorial | 0.092 |
| 5 | C1-C2-O3-C4 -174°; C2-O3-C4-C5 -75°; O3 on C4 equatorial | 0.127 |

**CC(=O)NNC(=S)NCCl**

| conformer | shape | relative energy (eV) |
| --- | --- | --- |
| 1 | C1-C2-N4-N5 -173°; C2-N4-N5-C6 149°; N4-N5-C6-S7 3°; N5-C6-N8-C9 0°; C6-N8-C9-Cl10 73° | 0.000 |
| 2 | C1-C2-N4-N5 171°; C2-N4-N5-C6 97°; N4-N5-C6-S7 -163°; N5-C6-N8-C9 -175°; C6-N8-C9-Cl10 89° | 0.047 |
| 3 | C1-C2-N4-N5 166°; C2-N4-N5-C6 100°; N4-N5-C6-S7 -163°; N5-C6-N8-C9 -175°; C6-N8-C9-Cl10 88° | 0.048 |
| 4 | C1-C2-N4-N5 -16°; C2-N4-N5-C6 114°; N4-N5-C6-S7 171°; N5-C6-N8-C9 -179°; C6-N8-C9-Cl10 -174° | 0.099 |
| 5 | C1-C2-N4-N5 174°; C2-N4-N5-C6 -140°; N4-N5-C6-S7 -10°; N5-C6-N8-C9 171°; C6-N8-C9-Cl10 175° | 0.131 |

**CN(C)c1ccccc1Cc1ncn(/C=N/c2cccnc2)n1**

| conformer | shape | relative energy (eV) |
| --- | --- | --- |
| 1 | C1-N2-C4-C5 24°; C8-C9-C10-C11 62°; C9-C10-C11-N12 75°; C13-N14-C15-N16 2°; C15-N16-C17-C18 -139° | 0.000 |
| 2 | C1-N2-C4-C5 25°; C8-C9-C10-C11 62°; C9-C10-C11-N12 72°; C13-N14-C15-N16 -2°; C15-N16-C17-C18 139° | 0.001 |
| 3 | C1-N2-C4-C5 -107°; C8-C9-C10-C11 -131°; C9-C10-C11-N12 49°; C13-N14-C15-N16 -5°; C15-N16-C17-C18 137° | 0.043 |
| 4 | C1-N2-C4-C5 98°; C8-C9-C10-C11 89°; C9-C10-C11-N12 -64°; C13-N14-C15-N16 3°; C15-N16-C17-C18 -136° | 0.085 |

**CN(C)c1ccccc1Cc1ncn(/C=N\c2cccnc2)n1**

| conformer | shape | relative energy (eV) |
| --- | --- | --- |
| 1 | C1-N2-C4-C5 -24°; C8-C9-C10-C11 -65°; C9-C10-C11-N12 75°; C13-N14-C15-N16 -10°; C15-N16-C17-C18 104° | 0.000 |
| 2 | C1-N2-C4-C5 -99°; C8-C9-C10-C11 -105°; C9-C10-C11-N12 -164°; C13-N14-C15-N16 172°; C15-N16-C17-C18 111° | 0.020 |
| 3 | C1-N2-C4-C5 -105°; C8-C9-C10-C11 -129°; C9-C10-C11-N12 -127°; C13-N14-C15-N16 14°; C15-N16-C17-C18 -109° | 0.027 |
| 4 | C1-N2-C4-C5 27°; C8-C9-C10-C11 -124°; C9-C10-C11-N12 -136°; C13-N14-C15-N16 3°; C15-N16-C17-C18 -98° | 0.033 |
| 5 | C1-N2-C4-C5 -27°; C8-C9-C10-C11 124°; C9-C10-C11-N12 134°; C13-N14-C15-N16 2°; C15-N16-C17-C18 -97° | 0.040 |

**C=C[C@@H](CCl)C[C@H](C#N)C=C**

| conformer | shape | relative energy (eV) |
| --- | --- | --- |
| 1 | C1-C2-C3-C4 119°; C2-C3-C4-Cl5 69°; C2-C3-C6-C7 -176°; C3-C6-C7-C8 -54°; C6-C7-C10-C11 120° | 0.000 |
| 2 | C1-C2-C3-C4 119°; C2-C3-C4-Cl5 69°; C2-C3-C6-C7 -175°; C3-C6-C7-C8 -52°; C6-C7-C10-C11 -113° | 0.024 |
| 3 | C1-C2-C3-C4 -4°; C2-C3-C4-Cl5 75°; C2-C3-C6-C7 179°; C3-C6-C7-C8 -54°; C6-C7-C10-C11 120° | 0.038 |
| 4 | C1-C2-C3-C4 116°; C2-C3-C4-Cl5 64°; C2-C3-C6-C7 65°; C3-C6-C7-C8 -172°; C6-C7-C10-C11 -118° | 0.043 |
| 5 | C1-C2-C3-C4 115°; C2-C3-C4-Cl5 -174°; C2-C3-C6-C7 59°; C3-C6-C7-C8 -175°; C6-C7-C10-C11 113° | 0.049 |

**CO[C@@H](O)/C=C/C(=O)c1ccncc1**

| conformer | shape | relative energy (eV) |
| --- | --- | --- |
| 1 | C1-O2-C3-O4 66°; O2-C3-O4-H19 69°; O2-C3-C5-C6 1°; C5-C6-C7-O8 10°; C6-C7-C9-C10 -165° | 0.000 |
| 2 | C1-O2-C3-O4 66°; O2-C3-O4-H19 69°; O2-C3-C5-C6 1°; C5-C6-C7-O8 -10°; C6-C7-C9-C10 164° | 0.001 |
| 3 | C1-O2-C3-O4 66°; O2-C3-O4-H19 61°; O2-C3-C5-C6 -141°; C5-C6-C7-O8 -10°; C6-C7-C9-C10 163° | 0.021 |
| 4 | C1-O2-C3-O4 68°; O2-C3-O4-H19 62°; O2-C3-C5-C6 6°; C5-C6-C7-O8 -154°; C6-C7-C9-C10 38° | 0.049 |
| 5 | C1-O2-C3-O4 67°; O2-C3-O4-H19 64°; O2-C3-C5-C6 126°; C5-C6-C7-O8 -11°; C6-C7-C9-C10 161° | 0.056 |